# Conformers, computed (isolated molecules, atoms numbered as in the SMILES, hydrogens last, from a machine-learned potential, ±0.4 kJ/mol)

## CC(=O)[C@@H]1CCCC[C@@H]1C(=O)O

{"conformer": "1", "shape": "C1-C2-C4-C5 -12°; C8-C9-C10-O11 -127°; C9-C10-O12-H26 178°; C2 on C4 equatorial; C10 on C9 axial", "energy_above_the_lowest_kj_per_mol": 0.0}
{"conformer": "2", "shape": "C1-C2-C4-C5 -74°; C8-C9-C10-O11 22°; C9-C10-O12-H26 -179°; C2 on C4 axial; C10 on C9 equatorial", "energy_above_the_lowest_kj_per_mol": 3.8}
{"conformer": "3", "shape": "C1-C2-C4-C5 -38°; C8-C9-C10-O11 67°; C9-C10-O12-H26 -179°; C2 on C4 equatorial; C10 on C9 axial", "energy_above_the_lowest_kj_per_mol": 8.2}
{"conformer": "4", "shape": "C1-C2-C4-C5 -54°; C8-C9-C10-O11 117°; C9-C10-O12-H26 -10°; C2 on C4 axial; C10 on C9 equatorial; hydrogen bond O12-H···O3 1.76 Å", "energy_above_the_lowest_kj_per_mol": 11.5}
{"conformer": "5", "shape": "C1-C2-C4-C5 -173°; C8-C9-C10-O11 138°; C9-C10-O12-H26 -178°; C2 on C4 equatorial; C10 on C9 axial", "energy_above_the_lowest_kj_per_mol": 12.0}

## CC(=O)[C@@H]1CCCC[C@@H]1C(C)(C)C

{"conformer": "1", "shape": "C1-C2-C4-C5 -101°; C8-C9-C10-C11 -59°; C2 on C4 axial; C10 on C9 equatorial", "energy_above_the_lowest_kj_per_mol": 0.0}
{"conformer": "2", "shape": "C1-C2-C4-C5 57°; C8-C9-C10-C11 -179°; C2 on C4 axial; C10 on C9 equatorial", "energy_above_the_lowest_kj_per_mol": 10.4}
{"conformer": "3", "shape": "C1-C2-C4-C5 -155°; C8-C9-C10-C11 36°; C2 on C4 equatorial; C10 on C9 axial", "energy_above_the_lowest_kj_per_mol": 14.3}
{"conformer": "4", "shape": "C1-C2-C4-C5 -164°; C8-C9-C10-C11 -45°; C2 on C4 equatorial; C10 on C9 axial", "energy_above_the_lowest_kj_per_mol": 20.6}

## CC(=O)[C@@H]1CCCC[C@H]1C(C)(C)C

{"conformer": "1", "shape": "C1-C2-C4-C5 -103°; C8-C9-C10-C11 -171°; C2 on C4 equatorial; C10 on C9 equatorial", "energy_above_the_lowest_kj_per_mol": 0.0}
{"conformer": "2", "shape": "C1-C2-C4-C5 -87°; C8-C9-C10-C11 53°", "energy_above_the_lowest_kj_per_mol": 8.5}
{"conformer": "3", "shape": "C1-C2-C4-C5 -80°; C8-C9-C10-C11 -169°", "energy_above_the_lowest_kj_per_mol": 11.7}

## CC(=O)[C@@H]1CCCC[C@@H]1C1CC1

{"conformer": "1", "shape": "C1-C2-C4-C5 -161°; C8-C9-C10-C11 147°; C2 on C4 equatorial; C10 on C9 axial", "energy_above_the_lowest_kj_per_mol": 0.0}
{"conformer": "2", "shape": "C1-C2-C4-C5 -91°; C8-C9-C10-C11 155°; C2 on C4 axial; C10 on C9 equatorial", "energy_above_the_lowest_kj_per_mol": 0.4}
{"conformer": "3", "shape": "C1-C2-C4-C5 21°; C8-C9-C10-C11 148°; C2 on C4 equatorial; C10 on C9 axial", "energy_above_the_lowest_kj_per_mol": 1.6}
{"conformer": "4", "shape": "C1-C2-C4-C5 -123°; C8-C9-C10-C11 34°; C2 on C4 axial; C10 on C9 equatorial", "energy_above_the_lowest_kj_per_mol": 7.4}
{"conformer": "5", "shape": "C1-C2-C4-C5 44°; C8-C9-C10-C11 152°; C2 on C4 axial; C10 on C9 equatorial", "energy_above_the_lowest_kj_per_mol": 15.7}

## CC(=O)[C@@H]1CCCC[C@H]1CN

{"conformer": "1", "shape": "C1-C2-C4-C5 -101°; C8-C9-C10-N11 174°; C9-C10-N11-H27 179°; C2 on C4 equatorial; C10 on C9 equatorial", "energy_above_the_lowest_kj_per_mol": 0.0}
{"conformer": "2", "shape": "C1-C2-C4-C5 45°; C8-C9-C10-N11 69°; C9-C10-N11-H27 81°; C2 on C4 equatorial; C10 on C9 equatorial", "energy_above_the_lowest_kj_per_mol": 4.4}
{"conformer": "3", "shape": "C1-C2-C4-C5 57°; C8-C9-C10-N11 -62°; C9-C10-N11-H27 -168°; C2 on C4 equatorial; C10 on C9 equatorial", "energy_above_the_lowest_kj_per_mol": 10.0}
{"conformer": "4", "shape": "C1-C2-C4-C5 61°; C8-C9-C10-N11 -61°; C9-C10-N11-H27 61°; C2 on C4 equatorial; C10 on C9 equatorial", "energy_above_the_lowest_kj_per_mol": 12.7}

## CC(=O)[C@@H]1CCCC[C@H]1CO

{"conformer": "1", "shape": "C1-C2-C4-C5 -101°; C8-C9-C10-O11 173°; C9-C10-O11-H27 54°; C2 on C4 equatorial; C10 on C9 equatorial", "energy_above_the_lowest_kj_per_mol": 0.0}
{"conformer": "2", "shape": "C1-C2-C4-C5 36°; C8-C9-C10-O11 73°; C9-C10-O11-H27 78°; C2 on C4 equatorial; C10 on C9 equatorial; hydrogen bond O11-H···O3 2.13 Å", "energy_above_the_lowest_kj_per_mol": 1.5}
{"conformer": "3", "shape": "C1-C2-C4-C5 46°; C8-C9-C10-O11 -166°; C9-C10-O11-H27 -88°; C2 on C4 equatorial; C10 on C9 equatorial; hydrogen bond O11-H···O3 2.22 Å", "energy_above_the_lowest_kj_per_mol": 4.9}
{"conformer": "4", "shape": "C1-C2-C4-C5 -90°; C8-C9-C10-O11 -63°; C9-C10-O11-H27 -69°; C2 on C4 equatorial; C10 on C9 equatorial", "energy_above_the_lowest_kj_per_mol": 7.7}
{"conformer": "5", "shape": "C1-C2-C4-C5 53°; C8-C9-C10-O11 -60°; C9-C10-O11-H27 -178°; C2 on C4 equatorial; C10 on C9 equatorial", "energy_above_the_lowest_kj_per_mol": 11.4}